# Computed bond lengths and angles (gas phase, atoms numbered as in the SMILES, hydrogens last)

## Cc1ccnc2c1[C@@H](NC(=O)[C@@H]1CC[C@@H]3CNCC[C@H]3C1)CC2

bond: length (Å)
- C1-C2: 1.500
- C2:C3: 1.396
- C3:C4: 1.390
- C4:N5: 1.338
- N5:C6: 1.330
- C6:C7: 1.394
- C7-C8: 1.512
- C8-N9: 1.448
- N9-C10: 1.359
- C10=O11: 1.222
- C10-C12: 1.516
- C12-C13: 1.529
- C13-C14: 1.532
- C14-C15: 1.537
- C15-C16: 1.522
- C16-N17: 1.455
- N17-C18: 1.458
- C18-C19: 1.519
- C19-C20: 1.525
- C20-C21: 1.534
- C8-C22: 1.543
- C22-C23: 1.534
- C7:C2: 1.392
- C21-C12: 1.537
- C23-C6: 1.504
- C20-C15: 1.528
- C1-H24: 1.091
- C1-H25: 1.088
- C1-H26: 1.089
- C3-H27: 1.082
- C4-H28: 1.083
- C8-H29: 1.091
- N9-H30: 1.005
- C12-H31: 1.095
- C13-H32: 1.091
- C13-H33: 1.091
- C14-H34: 1.092
- C14-H35: 1.093
- C15-H36: 1.095
- C16-H37: 1.091
- C16-H38: 1.103
- N17-H39: 1.011
- C18-H40: 1.090
- C18-H41: 1.102
- C19-H42: 1.093
- C19-H43: 1.092
- C20-H44: 1.097
- C21-H45: 1.091
- C21-H46: 1.093
- C22-H47: 1.087
- C22-H48: 1.093
- C23-H49: 1.092
- C23-H50: 1.088

angle: value (degrees)
- C1-C2-C3: 121.3
- C1-C2-C7: 123.1
- C3-C2-C7: 115.6
- C2-C3-C4: 120.5
- C3-C4-N5: 124.1
- C4-N5-C6: 115.2
- N5-C6-C7: 125.1
- N5-C6-C23: 123.8
- C7-C6-C23: 111.0
- C6-C7-C8: 110.2
- C6-C7-C2: 119.6
- C8-C7-C2: 130.2
- C7-C8-N9: 115.6
- C7-C8-C22: 102.9

## Cc1ccnc2c1[C@@H](NC(=O)[C@H]1CC[C@@H]3CNCC[C@@H]3C1)CC2

bond: length (Å)
- C1-C2: 1.499
- C2:C3: 1.396
- C3:C4: 1.390
- C4:N5: 1.338
- N5:C6: 1.330
- C6:C7: 1.394
- C7-C8: 1.512
- C8-N9: 1.447
- N9-C10: 1.362
- C10=O11: 1.221
- C10-C12: 1.523
- C12-C13: 1.529
- C13-C14: 1.528
- C14-C15: 1.528
- C15-C16: 1.530
- C16-N17: 1.461
- N17-C18: 1.460
- C18-C19: 1.528
- C19-C20: 1.530
- C20-C21: 1.529
- C8-C22: 1.544
- C22-C23: 1.534
- C7:C2: 1.391
- C21-C12: 1.537
- C23-C6: 1.504
- C20-C15: 1.535
- C1-H24: 1.090
- C1-H25: 1.091
- C1-H26: 1.088
- C3-H27: 1.082
- C4-H28: 1.083
- C8-H29: 1.091
- N9-H30: 1.006
- C12-H31: 1.094
- C13-H32: 1.093
- C13-H33: 1.090
- C14-H34: 1.089
- C14-H35: 1.093
- C15-H36: 1.097
- C16-H37: 1.091
- C16-H38: 1.093
- N17-H39: 1.014
- C18-H40: 1.093
- C18-H41: 1.090
- C19-H42: 1.094
- C19-H43: 1.094
- C20-H44: 1.094
- C21-H45: 1.094
- C21-H46: 1.092
- C22-H47: 1.093
- C22-H48: 1.087
- C23-H49: 1.092
- C23-H50: 1.088

angle: value (degrees)
- C1-C2-C3: 121.5
- C1-C2-C7: 122.8
- C3-C2-C7: 115.7
- C2-C3-C4: 120.4
- C3-C4-N5: 124.1
- C4-N5-C6: 115.2
- N5-C6-C7: 125.1
- N5-C6-C23: 123.9
- C7-C6-C23: 111.0
- C6-C7-C8: 110.3
- C6-C7-C2: 119.6
- C8-C7-C2: 130.0
- C7-C8-N9: 115.3
- C7-C8-C22: 102.8

## COc1ccc(-c2cc(C(F)(F)F)n[nH]2)cc1

bond: length (Å)
- C1-O2: 1.416
- O2-C3: 1.355
- C3:C4: 1.393
- C4:C5: 1.392
- C5:C6: 1.391
- C6-C7: 1.461
- C7:C8: 1.383
- C8:C9: 1.404
- C9-C10: 1.492
- C10-F11: 1.335
- C10-F12: 1.339
- C10-F13: 1.335
- C9:N14: 1.327
- N14:N15: 1.338
- C6:C16: 1.400
- C16:C17: 1.382
- C17:C3: 1.397
- N15:C7: 1.357
- C1-H18: 1.084
- C1-H19: 1.091
- C1-H20: 1.091
- C4-H21: 1.078
- C5-H22: 1.081
- C8-H23: 1.074
- N15-H24: 1.004
- C16-H25: 1.082
- C17-H26: 1.080

angle: value (degrees)
- C1-O2-C3: 117.0
- O2-C3-C4: 124.5
- O2-C3-C17: 115.8
- C4-C3-C17: 119.7
- C3-C4-C5: 119.5
- C4-C5-C6: 121.3
- C5-C6-C7: 120.2
- C5-C6-C16: 118.4
- C7-C6-C16: 121.4
- C6-C7-C8: 131.7
- C6-C7-N15: 122.8
- C8-C7-N15: 105.5
- C7-C8-C9: 104.4
- C8-C9-C10: 127.7

## CS[C@@H]1[C@@H]2CCC[C@H]2N[C@H]1[C@H](C)c1ncnc2c1CCO2

bond: length (Å)
- C1-S2: 1.801
- S2-C3: 1.813
- C3-C4: 1.522
- C4-C5: 1.519
- C5-C6: 1.563
- C6-C7: 1.558
- C7-C8: 1.517
- C8-N9: 1.454
- N9-C10: 1.489
- C10-C11: 1.540
- C11-C12: 1.526
- C11-C13: 1.503
- C13:N14: 1.354
- N14:C15: 1.324
- C15:N16: 1.345
- N16:C17: 1.313
- C17:C18: 1.395
- C18-C19: 1.501
- C19-C20: 1.541
- C20-O21: 1.449
- C10-C3: 1.560
- C18:C13: 1.377
- C8-C4: 1.511
- O21-C17: 1.343
- C1-H22: 1.089
- C1-H23: 1.087
- C1-H24: 1.087
- C3-H25: 1.091
- C4-H26: 1.098
- C5-H27: 1.090
- C5-H28: 1.088
- C6-H29: 1.089
- C6-H30: 1.089
- C7-H31: 1.089
- C7-H32: 1.091
- C8-H33: 1.100
- N9-H34: 1.010
- C10-H35: 1.092
- C11-H36: 1.094
- C12-H37: 1.090
- C12-H38: 1.089
- C12-H39: 1.087
- C15-H40: 1.082
- C19-H41: 1.092
- C19-H42: 1.088
- C20-H43: 1.085
- C20-H44: 1.089

angle: value (degrees)
- C1-S2-C3: 99.1
- S2-C3-C4: 110.7
- S2-C3-C10: 113.8
- C4-C3-C10: 100.7
- C3-C4-C5: 128.7
- C3-C4-C8: 102.1
- C5-C4-C8: 103.0
- C4-C5-C6: 102.1
- C5-C6-C7: 107.0
- C6-C7-C8: 101.6
- C7-C8-N9: 122.6
- C7-C8-C4: 102.1
- N9-C8-C4: 102.3
- C8-N9-C10: 107.0

## CC(=O)N[C@@H]1C[C@@H]2CCCCC[C@@]23CNC[C@@H](S(C)(=O)=O)[C@@H]3C1

bond: length (Å)
- C1-C2: 1.509
- C2=O3: 1.220
- C2-N4: 1.357
- N4-C5: 1.453
- C5-C6: 1.520
- C6-C7: 1.527
- C7-C8: 1.535
- C8-C9: 1.530
- C9-C10: 1.536
- C10-C11: 1.527
- C11-C12: 1.533
- C12-C13: 1.537
- C13-C14: 1.541
- C14-N15: 1.455
- N15-C16: 1.449
- C16-C17: 1.539
- C17-S18: 1.796
- S18-C19: 1.770
- S18=O20: 1.437
- S18=O21: 1.437
- C17-C22: 1.539
- C22-C23: 1.529
- C23-C5: 1.519
- C13-C7: 1.548
- C22-C13: 1.559
- C1-H24: 1.087
- C1-H25: 1.088
- C1-H26: 1.088
- N4-H27: 1.004
- C5-H28: 1.094
- C6-H29: 1.093
- C6-H30: 1.091
- C7-H31: 1.098
- C8-H32: 1.090
- C8-H33: 1.093
- C9-H34: 1.091
- C9-H35: 1.092
- C10-H36: 1.091
- C10-H37: 1.093
- C11-H38: 1.092
- C11-H39: 1.093
- C12-H40: 1.092
- C12-H41: 1.092
- C14-H42: 1.095
- C14-H43: 1.088
- N15-H44: 1.011
- C16-H45: 1.094
- C16-H46: 1.089
- C17-H47: 1.092
- C19-H48: 1.087
- C19-H49: 1.088
- C19-H50: 1.085
- C22-H51: 1.097
- C23-H52: 1.095
- C23-H53: 1.089

angle: value (degrees)
- C1-C2-O3: 122.0
- C1-C2-N4: 115.9
- O3-C2-N4: 122.1
- C2-N4-C5: 121.6
- N4-C5-C6: 111.9
- N4-C5-C23: 109.3
- C6-C5-C23: 111.1
- C5-C6-C7: 110.9
- C6-C7-C8: 111.1
- C6-C7-C13: 112.5
- C8-C7-C13: 115.5
- C7-C8-C9: 117.3
- C8-C9-C10: 116.9
- C9-C10-C11: 115.9

## CC(=O)N[C@@H]1C[C@@H]2CCCCC[C@@]23CNC[C@@H](S(C)(=O)=O)[C@H]3C1

bond: length (Å)
- C1-C2: 1.510
- C2=O3: 1.221
- C2-N4: 1.356
- N4-C5: 1.458
- C5-C6: 1.524
- C6-C7: 1.534
- C7-C8: 1.543
- C8-C9: 1.527
- C9-C10: 1.522
- C10-C11: 1.526
- C11-C12: 1.534
- C12-C13: 1.542
- C13-C14: 1.545
- C14-N15: 1.460
- N15-C16: 1.455
- C16-C17: 1.534
- C17-S18: 1.790
- S18-C19: 1.768
- S18=O20: 1.436
- S18=O21: 1.439
- C17-C22: 1.538
- C22-C23: 1.535
- C23-C5: 1.518
- C13-C7: 1.550
- C22-C13: 1.552
- C1-H24: 1.087
- C1-H25: 1.088
- C1-H26: 1.088
- N4-H27: 1.005
- C5-H28: 1.092
- C6-H29: 1.089
- C6-H30: 1.093
- C7-H31: 1.096
- C8-H32: 1.093
- C8-H33: 1.091
- C9-H34: 1.092
- C9-H35: 1.094
- C10-H36: 1.092
- C10-H37: 1.094
- C11-H38: 1.094
- C11-H39: 1.091
- C12-H40: 1.091
- C12-H41: 1.095
- C14-H42: 1.091
- C14-H43: 1.091
- N15-H44: 1.011
- C16-H45: 1.090
- C16-H46: 1.089
- C17-H47: 1.093
- C19-H48: 1.088
- C19-H49: 1.086
- C19-H50: 1.087
- C22-H51: 1.093
- C23-H52: 1.090
- C23-H53: 1.091

angle: value (degrees)
- C1-C2-O3: 121.9
- C1-C2-N4: 115.7
- O3-C2-N4: 122.3
- C2-N4-C5: 122.2
- N4-C5-C6: 113.8
- N4-C5-C23: 108.5
- C6-C5-C23: 109.3
- C5-C6-C7: 114.4
- C6-C7-C8: 111.3
- C6-C7-C13: 112.7
- C8-C7-C13: 114.3
- C7-C8-C9: 113.3
- C8-C9-C10: 115.0
- C9-C10-C11: 114.8